Conformers, computed (isolated molecules, atoms numbered as in the SMILES, hydrogens last, ±0.4 kJ/mol):

N#C[C@H]1C[C@@H](F)C(=O)O1:

conformer: shape | ΔE (kJ/mol)
1: differs in other angles | 0.0
2: differs in other angles | 0.4

CC#C/C=C/Cc1cccs1:

1: C4-C5-C6-C7 120°; C5-C6-C7-C8 129° | 0.0
2: C4-C5-C6-C7 -2°; C5-C6-C7-C8 93° | 0.4
3: C4-C5-C6-C7 3°; C5-C6-C7-C8 -92° | 0.5
4: C4-C5-C6-C7 116°; C5-C6-C7-C8 -29° | 0.7
5: C4-C5-C6-C7 -121°; C5-C6-C7-C8 79° | 2.7

CC#C/C=C\Cc1cccs1:

1: C4-C5-C6-C7 -111°; C5-C6-C7-C8 -116° | 0.0
2: C4-C5-C6-C7 -112°; C5-C6-C7-C8 -117° | 0.0
3: C4-C5-C6-C7 -114°; C5-C6-C7-C8 79° | 1.8
4: C4-C5-C6-C7 -116°; C5-C6-C7-C8 89° | 1.9
5: C4-C5-C6-C7 117°; C5-C6-C7-C8 -87° | 1.9

O=C[C@H](/C=C/c1ccc(C(F)(F)F)cc1)[N+](=O)[O-]:

1: O1-C2-C3-C4 -100°; C2-C3-C4-C5 113°; C4-C5-C6-C7 -14°; C8-C9-C10-F11 19°; C2-C3-N16-O17 -118° | 0.0
2: O1-C2-C3-C4 -25°; C2-C3-C4-C5 135°; C4-C5-C6-C7 -163°; C8-C9-C10-F11 -79°; C2-C3-N16-O17 -134° | 1.6
3: O1-C2-C3-C4 -82°; C2-C3-C4-C5 -115°; C4-C5-C6-C7 -2°; C8-C9-C10-F11 -68°; C2-C3-N16-O17 45° | 2.7
4: O1-C2-C3-C4 -68°; C2-C3-C4-C5 -123°; C4-C5-C6-C7 -18°; C8-C9-C10-F11 -97°; C2-C3-N16-O17 -139° | 3.0
5: O1-C2-C3-C4 -89°; C2-C3-C4-C5 22°; C4-C5-C6-C7 -177°; C8-C9-C10-F11 137°; C2-C3-N16-O17 -125° | 6.0